**Effects of one substituent (calculated, gas phase, 298.15 K, ±0.02 eV)**

**Bond dissociation enthalpy**

substituent	molecule	product	bond dissociation enthalpy (eV)
methyl	CC(N)c1ccccc1	CC(N)c1[c]cccc1 + [H]	4.877
amino	NC(N)c1ccccc1	NC(N)c1[c]cccc1 + [H]	4.878
mercapto	NC(S)c1ccccc1	NC(S)c1[c]cccc1 + [H]	4.891
carboxy	NC(C(=O)O)c1ccccc1	NC(C(=O)O)c1[c]cccc1 + [H]	4.903
cyclopropyl	NC(c1ccccc1)C1CC1	NC(c1[c]cccc1)C1CC1 + [H]	4.907
nitro	NC(c1ccccc1)[N+](=O)[O-]	NC(c1[c]cccc1)[N+](=O)[O-] + [H]	4.912
fluoromethyl	NC(CF)c1ccccc1	NC(CF)c1[c]cccc1 + [H]	4.923

substituent	molecule	product	bond dissociation enthalpy (eV)
formyl	NC(C(=O)OCC=O)C(F)(F)F	N[C](C(=O)OCC=O)C(F)(F)F + [H]	3.532
hydroxymethyl	NC(C(=O)OCCO)C(F)(F)F	N[C](C(=O)OCCO)C(F)(F)F + [H]	3.535
tert-butyl	CC(C)(C)COC(=O)C(N)C(F)(F)F	CC(C)(C)COC(=O)[C](N)C(F)(F)F + [H]	3.543
aminomethyl	NCCOC(=O)C(N)C(F)(F)F	NCCOC(=O)[C](N)C(F)(F)F + [H]	3.550
H	COC(=O)C(N)C(F)(F)F	COC(=O)[C](N)C(F)(F)F + [H]	3.554
trifluoromethyl	NC(C(=O)OCC(F)(F)F)C(F)(F)F	N[C](C(=O)OCC(F)(F)F)C(F)(F)F + [H]	3.566
benzyl	NC(C(=O)OCCc1ccccc1)C(F)(F)F	N[C](C(=O)OCCc1ccccc1)C(F)(F)F + [H]	3.568
acetoxy	CC(=O)OCOC(=O)C(N)C(F)(F)F	CC(=O)OCOC(=O)[C](N)C(F)(F)F + [H]	3.579
methylthio	CSCOC(=O)C(N)C(F)(F)F	CSCOC(=O)[C](N)C(F)(F)F + [H]	3.589
chloro	NC(C(=O)OCCl)C(F)(F)F	N[C](C(=O)OCCl)C(F)(F)F + [H]	3.600
cyclopropyl	NC(C(=O)OCC1CC1)C(F)(F)F	N[C](C(=O)OCC1CC1)C(F)(F)F + [H]	3.623
amino	NCOC(=O)C(N)C(F)(F)F	NCOC(=O)[C](N)C(F)(F)F + [H]	3.638

**Proton affinity**

substituent	molecule	product	proton affinity (eV)
trifluoromethyl	O=Cc1nc(C(F)(F)F)cs1	O=Cc1[nH+]c(C(F)(F)F)cs1	8.634
bromo	O=Cc1nc(Br)cs1	O=Cc1[nH+]c(Br)cs1	8.892
hydroxy	O=Cc1nc(O)cs1	O=Cc1[nH+]c(O)cs1	8.963
mercapto	O=Cc1nc(S)cs1	O=Cc1[nH+]c(S)cs1	9.017
H	O=Cc1nccs1	O=Cc1[nH+]ccs1	9.069
amino	Nc1csc(C=O)n1	Nc1csc(C=O)[nH+]1	9.235
ethyl	CCc1csc(C=O)n1	CCc1csc(C=O)[nH+]1	9.291
acetamido	CC(=O)Nc1csc(C=O)n1	CC(=O)Nc1csc(C=O)[nH+]1	9.292
hydroxymethyl	O=Cc1nc(CO)cs1	O=Cc1[nH+]c(CO)cs1	9.304
phenyl	O=Cc1nc(-c2ccccc2)cs1	O=Cc1[nH+]c(-c2ccccc2)cs1	9.321
tert-butyl	CC(C)(C)c1csc(C=O)n1	CC(C)(C)c1csc(C=O)[nH+]1	9.366
aminomethyl	NCc1csc(C=O)n1	NCc1csc(C=O)[nH+]1	9.471